## Conformers (computed, gas phase, atoms numbered as in the SMILES, hydrogens last, ±0.1 kcal/mol)

### OCC[C@@]12CCC[C@@H]1C[C@@H](CO)[C@H]2Oc1cc(O)c[nH]1

| conformer | shape | relative energy (kcal/mol) |
| --- | --- | --- |
| 1 | H21-O1-C2-C3 -180°; O1-C2-C3-C4 -80°; C2-C3-C4-C5 67°; C9-C10-C11-O12 -179°; C10-C11-O12-H38 61°; hydrogen bond N20-H···O12 1.93 Å | 0.00 |
| 2 | H21-O1-C2-C3 -170°; O1-C2-C3-C4 176°; C2-C3-C4-C5 67°; C9-C10-C11-O12 -177°; C10-C11-O12-H38 165°; hydrogen bond N20-H···O12 1.97 Å | 0.07 |
| 3 | H21-O1-C2-C3 58°; O1-C2-C3-C4 151°; C2-C3-C4-C5 65°; C9-C10-C11-O12 -173°; C10-C11-O12-H38 67°; hydrogen bond N20-H···O1 2.12 Å | 1.19 |
| 4 | H21-O1-C2-C3 70°; O1-C2-C3-C4 66°; C2-C3-C4-C5 -71°; C9-C10-C11-O12 178°; C10-C11-O12-H38 62°; hydrogen bond N20-H···O12 1.97 Å | 1.53 |
| 5 | H21-O1-C2-C3 175°; O1-C2-C3-C4 77°; C2-C3-C4-C5 -54°; C9-C10-C11-O12 -176°; C10-C11-O12-H38 -81° | 1.89 |

### OCC[C@@]12CCC[C@@H]1C[C@H](CO)[C@@H]2Oc1cc(O)c[nH]1

| conformer | shape | relative energy (kcal/mol) |
| --- | --- | --- |
| 1 | H21-O1-C2-C3 -67°; O1-C2-C3-C4 -73°; C2-C3-C4-C5 -176°; C9-C10-C11-O12 -179°; C10-C11-O12-H38 -47°; hydrogen bond N20-H···O12 1.97 Å | 0.00 |
| 2 | H21-O1-C2-C3 -62°; O1-C2-C3-C4 63°; C2-C3-C4-C5 57°; C9-C10-C11-O12 -172°; C10-C11-O12-H38 62°; hydrogen bond N20-H···O12 2.04 Å | 0.08 |
| 3 | H21-O1-C2-C3 168°; O1-C2-C3-C4 64°; C2-C3-C4-C5 48°; C9-C10-C11-O12 -51°; C10-C11-O12-H38 -64°; hydrogen bond N20-H···O1 1.97 Å | 1.26 |
| 4 | H21-O1-C2-C3 165°; O1-C2-C3-C4 61°; C2-C3-C4-C5 45°; C9-C10-C11-O12 179°; C10-C11-O12-H38 74°; hydrogen bond N20-H···O1 1.95 Å | 1.61 |
| 5 | H21-O1-C2-C3 71°; O1-C2-C3-C4 -58°; C2-C3-C4-C5 84°; C9-C10-C11-O12 151°; C10-C11-O12-H38 -68°; hydrogen bond N20-H···O12 1.86 Å | 2.08 |

### OCC[C@@]12CCC[C@H]1C[C@@H](CO)[C@@H]2Oc1cc(O)c[nH]1

| conformer | shape | relative energy (kcal/mol) |
| --- | --- | --- |
| 1 | H21-O1-C2-C3 77°; O1-C2-C3-C4 58°; C2-C3-C4-C5 49°; C9-C10-C11-O12 -58°; C10-C11-O12-H38 -63°; hydrogen bond N20-H···O1 1.94 Å | 0.00 |
| 2 | H21-O1-C2-C3 175°; O1-C2-C3-C4 79°; C2-C3-C4-C5 69°; C9-C10-C11-O12 -57°; C10-C11-O12-H38 -63° | 0.51 |
| 3 | H21-O1-C2-C3 62°; O1-C2-C3-C4 -173°; C2-C3-C4-C5 80°; C9-C10-C11-O12 -174°; C10-C11-O12-H38 -174°; hydrogen bond N20-H···O12 1.92 Å | 0.61 |
| 4 | H21-O1-C2-C3 -171°; O1-C2-C3-C4 -50°; C2-C3-C4-C5 91°; C9-C10-C11-O12 -57°; C10-C11-O12-H38 -61°; hydrogen bond N20-H···O1 1.98 Å | 0.95 |
| 5 | H21-O1-C2-C3 177°; O1-C2-C3-C4 84°; C2-C3-C4-C5 73°; C9-C10-C11-O12 -162°; C10-C11-O12-H38 -31° | 1.31 |

### C#C/C(O)=C\C(=O)C[S@@](C)=O

| conformer | shape | relative energy (kcal/mol) |
| --- | --- | --- |
| 1 | C2-C3-O4-H13 0°; C3-C5-C6-O7 7°; C5-C6-C8-S9 -73°; C6-C8-S9-C10 -49° | 0.00 |
| 2 | C2-C3-O4-H13 3°; C3-C5-C6-O7 180°; C5-C6-C8-S9 -87°; C6-C8-S9-C10 -60° | 0.70 |
| 3 | C2-C3-O4-H13 0°; C3-C5-C6-O7 0°; C5-C6-C8-S9 87°; C6-C8-S9-C10 77° | 0.88 |
| 4 | C2-C3-O4-H13 0°; C3-C5-C6-O7 -178°; C5-C6-C8-S9 173°; C6-C8-S9-C10 72° | 1.12 |
| 5 | C2-C3-O4-H13 1°; C3-C5-C6-O7 -5°; C5-C6-C8-S9 72°; C6-C8-S9-C10 177° | 1.30 |

### CC(C)[C@@H]1CCO1

| conformer | shape | relative energy (kcal/mol) |
| --- | --- | --- |
| 1 | C1-C2-C4-C5 166° | 0.00 |
| 2 | C1-C2-C4-C5 -73° | 0.82 |

### C[C@@H](CC=O)CCC=O

| conformer | shape | relative energy (kcal/mol) |
| --- | --- | --- |
| 1 | C1-C2-C3-C4 -156°; C2-C3-C4-O5 8°; C1-C2-C6-C7 170°; C2-C6-C7-C8 85°; C6-C7-C8-O9 6° | 0.00 |
| 2 | C1-C2-C3-C4 -152°; C2-C3-C4-O5 -1°; C1-C2-C6-C7 174°; C2-C6-C7-C8 -65°; C6-C7-C8-O9 -19° | 0.92 |
| 3 | C1-C2-C3-C4 -165°; C2-C3-C4-O5 6°; C1-C2-C6-C7 61°; C2-C6-C7-C8 -92°; C6-C7-C8-O9 -9° | 1.26 |
| 4 | C1-C2-C3-C4 -72°; C2-C3-C4-O5 -8°; C1-C2-C6-C7 163°; C2-C6-C7-C8 -74°; C6-C7-C8-O9 -6° | 1.46 |
| 5 | C1-C2-C3-C4 -67°; C2-C3-C4-O5 121°; C1-C2-C6-C7 61°; C2-C6-C7-C8 173°; C6-C7-C8-O9 0° | 1.54 |